**Computed electron affinities of radicals (gas phase, 298.15 K, ±1.9 kJ/mol)**

{"radical": "COC(=O)[C]1CCO1", "anion": "COC(=O)[C-]1CCO1", "electron_affinity_kj_per_mol": 94.7}
{"radical": "CC(=O)[C]1CCO1", "anion": "CC(=O)[C-]1CCO1", "electron_affinity_kj_per_mol": 106.5}
{"radical": "[CH2]C(=O)OC1CCO1", "anion": "[CH2-]C(=O)OC1CCO1", "electron_affinity_kj_per_mol": 190.5}
{"radical": "[CH2]C(=O)C1CCO1", "anion": "[CH2-]C(=O)C1CCO1", "electron_affinity_kj_per_mol": 192.0}